Tautomeric equilibria, calculated (isolated molecules, 298.15 K, machine-learned potential, ±3 kJ/mol)

tautomer A,tautomer B,ΔH (A to B) (kJ/mol),ΔG (A to B) (kJ/mol)
Nc1cccc(C(=O)OC=[N+]([O-])O)c1,Nc1cccc(C(=O)OC[N+](=O)[O-])c1,-66,-63
O=C(O)c1cccc(C(=O)OC=C(O)O)c1,O=C(O)COC(=O)c1cccc(C(=O)O)c1,-103,-104
O=C(OC=C(O)O)c1cccc(C(F)(F)F)c1,O=C(O)COC(=O)c1cccc(C(F)(F)F)c1,-103,-103
O=C(OC=C(O)O)c1cccc(C2CC2)c1,O=C(O)COC(=O)c1cccc(C2CC2)c1,-113,-109
O=C(OC=C(O)O)c1cccc(Cl)c1,O=C(O)COC(=O)c1cccc(Cl)c1,-103,-104
O=C(OC=C(O)O)c1cccc(F)c1,O=C(O)COC(=O)c1cccc(F)c1,-103,-104
O=C(OC=C(O)O)c1cccc([N+](=O)[O-])c1,O=C(O)COC(=O)c1cccc([N+](=O)[O-])c1,-105,-106
O=C(OC=C(O)O)c1ccccc1,O=C(O)COC(=O)c1ccccc1,-102,-103